Computed conformers (gas phase, atoms numbered as in the SMILES, hydrogens last, ±0.004 eV):

**C=C[C@@]1(CCCO)CC[C@@H](NC(=O)n2cncn2)[C@H]1O**

conformer: shape | ΔE (eV)
- 1: C1-C2-C3-C4 -142°; C2-C3-C4-C5 -72°; C3-C4-C5-C6 168°; C4-C5-C6-O7 -66°; C5-C6-O7-H30 177° | 0.000
- 2: C1-C2-C3-C4 -106°; C2-C3-C4-C5 -53°; C3-C4-C5-C6 -176°; C4-C5-C6-O7 -65°; C5-C6-O7-H30 66°; hydrogen bond O20-H···O13 2.12 Å | 0.003
- 3: C1-C2-C3-C4 18°; C2-C3-C4-C5 65°; C3-C4-C5-C6 -163°; C4-C5-C6-O7 66°; C5-C6-O7-H30 -177° | 0.021
- 4: C1-C2-C3-C4 -130°; C2-C3-C4-C5 42°; C3-C4-C5-C6 63°; C4-C5-C6-O7 171°; C5-C6-O7-H30 64° | 0.062
- 5: C1-C2-C3-C4 -90°; C2-C3-C4-C5 -61°; C3-C4-C5-C6 180°; C4-C5-C6-O7 177°; C5-C6-O7-H30 56°; hydrogen bond O20-H···O13 2.05 Å | 0.078

**C=C(/C=C/B(O)O)COC**

- 1: C1-C2-C3-C4 -179°; C3-C4-B5-O6 180°; C4-B5-O6-H15 0°; C4-B5-O7-H16 180°; C1-C2-C8-O9 120° | 0.000
- 2: C1-C2-C3-C4 180°; C3-C4-B5-O6 179°; C4-B5-O6-H15 0°; C4-B5-O7-H16 180°; C1-C2-C8-O9 0° | 0.006
- 3: C1-C2-C3-C4 180°; C3-C4-B5-O6 -179°; C4-B5-O6-H15 -180°; C4-B5-O7-H16 0°; C1-C2-C8-O9 1° | 0.014

**C=C(/C=C\B(O)O)COC**

- 1: C1-C2-C3-C4 73°; C3-C4-B5-O6 -146°; C4-B5-O6-H15 -178°; C4-B5-O7-H16 0°; C1-C2-C8-O9 -108°; hydrogen bond O7-H···O9 1.87 Å | 0.000
- 2: C1-C2-C3-C4 45°; C3-C4-B5-O6 32°; C4-B5-O6-H15 178°; C4-B5-O7-H16 -177°; C1-C2-C8-O9 -131° | 0.297
- 3: C1-C2-C3-C4 112°; C3-C4-B5-O6 -178°; C4-B5-O6-H15 179°; C4-B5-O7-H16 -179°; C1-C2-C8-O9 -9° | 0.357